Computed enthalpies of isomers (gas phase, 298.15 K):

C11H16 (±0.9 kJ/mol):

isomer	enthalpy above the lowest of these (kJ/mol)
C(=C/C1CC1)/C=C/C1CCC1	0.0
C(/C=C/C1CC1)=C\C1CCC1	0.8
C(=C/C1CCC1)/C=C/C1CC1	6.1
C(/C=C\C1CC1)=C/C1CCC1	10.8

C6H7F3O4 (±2 kJ/mol):

isomer	enthalpy above the lowest of these (kJ/mol)
O=C(O)CCC(=O)OCC(F)(F)F	0.0
O=C(O)CCOC(=O)CC(F)(F)F	4.8
COC(=O)[C@H](CC(F)(F)F)C(=O)O	6.9
CC(=O)OCOC(=O)CC(F)(F)F	33.3
CC(=O)C[C@H](OC(F)(F)F)C(=O)O	46.8
CC(=O)OCC(=O)OCC(F)(F)F	49.3
COC(=O)COC(=O)CC(F)(F)F	56.6
COC(=O)CC(=O)OCC(F)(F)F	59.8
CCC(=O)OC(=O)COC(F)(F)F	62.6
CC(=O)CC(=O)OCOC(F)(F)F	79.4
O=C(C[C@H]1CO1)OCOC(F)(F)F	196.7
O=C(COC(F)(F)F)OC[C@H]1CO1	220.5

C14H16 (±1 kJ/mol):

isomer	enthalpy above the lowest of these (kJ/mol)
C=Cc1cccc(/C=C/CC2CC2)c1	0.0
C=Cc1cccc(/C=C\CC2CC2)c1	7.2

C13H16Cl2FN3O3S (±1.4 kJ/mol):

isomer	enthalpy above the lowest of these (kJ/mol)
C[C@](C[C@H](C#N)CCO)(c1sncc1F)[C@@H]([C@@H](Cl)CCl)[N+](=O)[O-]	0.0
C[C@](C[C@H](C#N)CCO)(c1sncc1F)[C@H]([C@@H](Cl)CCl)[N+](=O)[O-]	1.7
C[C@](C[C@H](C#N)CCO)(c1sncc1F)[C@H]([C@H](Cl)CCl)[N+](=O)[O-]	4.1
C[C@](C[C@H](C#N)CCO)(c1sncc1F)[C@@H]([C@H](Cl)CCl)[N+](=O)[O-]	7.4